Effects of one substituent (computed, isolated molecules, 298.15 K, machine-learned potential, ±3 kJ/mol):

Bond dissociation enthalpy:

| substituent | molecule | product | bond dissociation enthalpy (kJ/mol) |
| --- | --- | --- | --- |
| hydroxy | O=C1CC(CO)CN1O | O=C1[CH]C(CO)CN1O + [H] | 396 |
| carboxy | O=C(O)N1CC(CO)CC1=O | O=C(O)N1CC(CO)[CH]C1=O + [H] | 397 |
| acetyl | CC(=O)N1CC(CO)CC1=O | CC(=O)N1CC(CO)[CH]C1=O + [H] | 397 |
| phenyl | O=C1CC(CO)CN1c1ccccc1 | O=C1[CH]C(CO)CN1c1ccccc1 + [H] | 398 |
| methoxy | CON1CC(CO)CC1=O | CON1CC(CO)[CH]C1=O + [H] | 398 |
| ethynyl | C#CN1CC(CO)CC1=O | C#CN1CC(CO)[CH]C1=O + [H] | 399 |
| hydroxymethyl | O=C1CC(CO)CN1CO | O=C1[CH]C(CO)CN1CO + [H] | 400 |
| trifluoromethyl | O=C1CC(CO)CN1C(F)(F)F | O=C1[CH]C(CO)CN1C(F)(F)F + [H] | 400 |
| chloro | O=C1CC(CO)CN1Cl | O=C1[CH]C(CO)CN1Cl + [H] | 400 |
| dimethylamino | CN(C)N1CC(CO)CC1=O | CN(C)N1CC(CO)[CH]C1=O + [H] | 401 |
| ethyl | CCN1CC(CO)CC1=O | CCN1CC(CO)[CH]C1=O + [H] | 402 |
| H | O=C1CC(CO)CN1 | O=C1[CH]C(CO)CN1 + [H] | 402 |

Imine formation with methylamine with CN:

| substituent | molecule | product | reaction enthalpy (kJ/mol) |
| --- | --- | --- | --- |
| carboxy | C=Cc1cccc(C(=O)CC(=O)O)c1 | C=Cc1cccc(C(CC(=O)O)=NC)c1 + O | -8 |
| nitro | C=Cc1cccc(C(=O)C[N+](=O)[O-])c1 | C=Cc1cccc(C(C[N+](=O)[O-])=NC)c1 + O | -8 |
| chloro | C=Cc1cccc(C(=O)CCl)c1 | C=Cc1cccc(C(CCl)=NC)c1 + O | -5 |
| methoxycarbonyl | C=Cc1cccc(C(=O)CC(=O)OC)c1 | C=Cc1cccc(C(CC(=O)OC)=NC)c1 + O | -3 |
| cyano | C=Cc1cccc(C(=O)CC#N)c1 | C=Cc1cccc(C(CC#N)=NC)c1 + O | -3 |
| ethynyl | C#CCC(=O)c1cccc(C=C)c1 | C#CCC(=NC)c1cccc(C=C)c1 + O | -2 |
| carbamoyl | C=Cc1cccc(C(=O)CC(N)=O)c1 | C=Cc1cccc(C(CC(N)=O)=NC)c1 + O | 0 |
| acetamido | C=Cc1cccc(C(=O)CNC(C)=O)c1 | C=Cc1cccc(C(CNC(C)=O)=NC)c1 + O | 1 |
| vinyl | C=CCC(=O)c1cccc(C=C)c1 | C=CCC(=NC)c1cccc(C=C)c1 + O | 1 |
| hydroxymethyl | C=Cc1cccc(C(=O)CCO)c1 | C=Cc1cccc(C(CCO)=NC)c1 + O | 1 |
| isopropyl | C=Cc1cccc(C(=O)CC(C)C)c1 | C=Cc1cccc(C(CC(C)C)=NC)c1 + O | 1 |
| methoxy | C=Cc1cccc(C(=O)COC)c1 | C=Cc1cccc(C(COC)=NC)c1 + O | 2 |